## Conformers (calculated, isolated molecules, atoms numbered as in the SMILES, hydrogens last, machine-learned potential, ±0.1 kcal/mol)

### C#C[C@@H]1N[C@@H](B(O)O)[C@H]2SCC[C@]23CNCC[C@H]13

{"conformer": "1", "shape": "N4-C5-B6-O7 -19°; C5-B6-O7-H23 1°; C5-B6-O8-H24 178°; C2 on C3 axial; B6 on C5 equatorial; S10 on C9 axial; C12 on C13 equatorial; C14 on C13 axial; C17 on C18 equatorial; C12 on C13 axial; C9 on C13 equatorial; C3 on C18 axial; hydrogen bond O7-H···N4 2.22 Å", "energy_above_the_lowest_kcal_per_mol": 0.00}
{"conformer": "2", "shape": "N4-C5-B6-O7 -32°; C5-B6-O7-H23 5°; C5-B6-O8-H24 -14°; C2 on C3 axial; B6 on C5 equatorial; S10 on C9 axial; C12 on C13 equatorial; C14 on C13 axial; C17 on C18 equatorial; C12 on C13 axial; C9 on C13 equatorial; C3 on C18 axial; hydrogen bond O7-H···N4 2.27 Å", "energy_above_the_lowest_kcal_per_mol": 5.35}
{"conformer": "3", "shape": "N4-C5-B6-O7 -1°; C5-B6-O7-H23 -174°; C5-B6-O8-H24 -8°; hydrogen bond N4-H···O7 2.29 Å", "energy_above_the_lowest_kcal_per_mol": 6.42}
{"conformer": "4", "shape": "N4-C5-B6-O7 116°; C5-B6-O7-H23 -5°; C5-B6-O8-H24 180°; C2 on C3 axial; B6 on C5 equatorial; S10 on C9 axial; C12 on C13 equatorial; C14 on C13 axial; C17 on C18 equatorial; C12 on C13 axial; C9 on C13 equatorial; C3 on C18 axial", "energy_above_the_lowest_kcal_per_mol": 7.41}
{"conformer": "5", "shape": "N4-C5-B6-O7 66°; C5-B6-O7-H23 -174°; C5-B6-O8-H24 178°", "energy_above_the_lowest_kcal_per_mol": 12.17}

### C#C[C@@H]1N[C@@H](B(O)O)CC[C@@H]1O[C@@H]1CCCN1

{"conformer": "1", "shape": "N4-C5-B6-O7 24°; C5-B6-O7-H22 -1°; C5-B6-O8-H23 5°; C10-C11-O12-C13 173°; C11-O12-C13-C14 -148°; C2 on C3 axial; B6 on C5 equatorial; O12 on C11 equatorial; hydrogen bond O7-H···N4 2.27 Å", "energy_above_the_lowest_kcal_per_mol": 0.00}
{"conformer": "2", "shape": "N4-C5-B6-O7 -39°; C5-B6-O7-H22 -179°; C5-B6-O8-H23 -4°; C10-C11-O12-C13 91°; C11-O12-C13-C14 -172°; C2 on C3 axial; B6 on C5 equatorial; O12 on C11 equatorial", "energy_above_the_lowest_kcal_per_mol": 0.42}
{"conformer": "3", "shape": "N4-C5-B6-O7 114°; C5-B6-O7-H22 180°; C5-B6-O8-H23 -5°; C10-C11-O12-C13 86°; C11-O12-C13-C14 -174°; C2 on C3 axial; B6 on C5 equatorial; O12 on C11 equatorial", "energy_above_the_lowest_kcal_per_mol": 2.35}
{"conformer": "4", "shape": "N4-C5-B6-O7 -29°; C5-B6-O7-H22 -179°; C5-B6-O8-H23 177°; C10-C11-O12-C13 154°; C11-O12-C13-C14 -85°; C2 on C3 axial; B6 on C5 equatorial; O12 on C11 equatorial", "energy_above_the_lowest_kcal_per_mol": 2.87}
{"conformer": "5", "shape": "N4-C5-B6-O7 -28°; C5-B6-O7-H22 -178°; C5-B6-O8-H23 177°; C10-C11-O12-C13 114°; C11-O12-C13-C14 -169°; C2 on C3 axial; B6 on C5 equatorial; O12 on C11 equatorial", "energy_above_the_lowest_kcal_per_mol": 5.68}

### C#C[C@@H]1N[C@@H](B(O)O)CC[C@@H]1O[C@H]1CCCN1

{"conformer": "1", "shape": "N4-C5-B6-O7 159°; C5-B6-O7-H22 177°; C5-B6-O8-H23 0°; C10-C11-O12-C13 109°; C11-O12-C13-C14 -178°; C2 on C3 axial; B6 on C5 equatorial; O12 on C11 equatorial; hydrogen bond O8-H···N4 2.23 Å", "energy_above_the_lowest_kcal_per_mol": 0.00}
{"conformer": "2", "shape": "N4-C5-B6-O7 -37°; C5-B6-O7-H22 -179°; C5-B6-O8-H23 -4°; C10-C11-O12-C13 85°; C11-O12-C13-C14 81°; C2 on C3 axial; B6 on C5 equatorial; O12 on C11 equatorial", "energy_above_the_lowest_kcal_per_mol": 0.72}

### C#C[C@@H]1N[C@@H](B(O)O)CC[C@H]1O[C@@H]1CCCN1

{"conformer": "1", "shape": "N4-C5-B6-O7 161°; C5-B6-O7-H22 178°; C5-B6-O8-H23 0°; C10-C11-O12-C13 -147°; C11-O12-C13-C14 -166°; C2 on C3 axial; B6 on C5 equatorial; O12 on C11 axial; hydrogen bond O8-H···N4 2.21 Å", "energy_above_the_lowest_kcal_per_mol": 0.00}
{"conformer": "2", "shape": "N4-C5-B6-O7 24°; C5-B6-O7-H22 -1°; C5-B6-O8-H23 5°; C10-C11-O12-C13 -110°; C11-O12-C13-C14 174°; C2 on C3 axial; B6 on C5 equatorial; O12 on C11 axial; hydrogen bond O7-H···N4 2.23 Å", "energy_above_the_lowest_kcal_per_mol": 1.12}
{"conformer": "3", "shape": "N4-C5-B6-O7 -154°; C5-B6-O7-H22 -176°; C5-B6-O8-H23 178°; C10-C11-O12-C13 -150°; C11-O12-C13-C14 -165°; C2 on C3 axial; B6 on C5 equatorial; O12 on C11 axial", "energy_above_the_lowest_kcal_per_mol": 6.56}

### C#C[C@@H]1N[C@H](B(O)O)CC[C@@H]1O[C@@H]1CCCN1

{"conformer": "1", "shape": "N4-C5-B6-O7 159°; C5-B6-O7-H22 -4°; C5-B6-O8-H23 1°; C10-C11-O12-C13 86°; C11-O12-C13-C14 179°; C2 on C3 equatorial; B6 on C5 equatorial; O12 on C11 axial; hydrogen bond O8-H···N4 2.23 Å", "energy_above_the_lowest_kcal_per_mol": 0.00}
{"conformer": "2", "shape": "N4-C5-B6-O7 32°; C5-B6-O7-H22 -13°; C5-B6-O8-H23 -175°; C10-C11-O12-C13 89°; C11-O12-C13-C14 -167°; C2 on C3 axial; B6 on C5 axial; O12 on C11 equatorial", "energy_above_the_lowest_kcal_per_mol": 0.64}
{"conformer": "3", "shape": "N4-C5-B6-O7 170°; C5-B6-O7-H22 178°; C5-B6-O8-H23 0°; C10-C11-O12-C13 140°; C11-O12-C13-C14 -86°; hydrogen bond O8-H···N4 2.11 Å", "energy_above_the_lowest_kcal_per_mol": 1.65}
{"conformer": "4", "shape": "N4-C5-B6-O7 -153°; C5-B6-O7-H22 7°; C5-B6-O8-H23 -13°; C10-C11-O12-C13 96°; C11-O12-C13-C14 -167°; C2 on C3 axial; B6 on C5 axial; O12 on C11 equatorial", "energy_above_the_lowest_kcal_per_mol": 3.67}
{"conformer": "5", "shape": "N4-C5-B6-O7 159°; C5-B6-O7-H22 -3°; C5-B6-O8-H23 0°; C10-C11-O12-C13 132°; C11-O12-C13-C14 -82°; C2 on C3 equatorial; B6 on C5 equatorial; O12 on C11 axial; hydrogen bond O8-H···N4 2.24 Å", "energy_above_the_lowest_kcal_per_mol": 3.79}

### C#C[C@@H]1N[C@@H](/C=C/c2cnn[nH]2)[C@H]2[C@H](CCC[C@@H]2OCC)[C@@H](Br)N1

{"conformer": "1", "shape": "N4-C5-C6-C7 -8°; C6-C7-C8-C9 174°; C17-C18-O19-C20 80°; C18-O19-C20-C21 176°; C5 on C13 equatorial; C22 on C14 axial; O19 on C18 equatorial", "energy_above_the_lowest_kcal_per_mol": 0.00}
{"conformer": "2", "shape": "N4-C5-C6-C7 154°; C6-C7-C8-C9 0°; C17-C18-O19-C20 85°; C18-O19-C20-C21 -179°; C5 on C13 equatorial; C22 on C14 axial; O19 on C18 equatorial", "energy_above_the_lowest_kcal_per_mol": 2.41}
{"conformer": "3", "shape": "N4-C5-C6-C7 -11°; C6-C7-C8-C9 177°; C17-C18-O19-C20 90°; C18-O19-C20-C21 84°; C5 on C13 equatorial; C22 on C14 axial; O19 on C18 equatorial", "energy_above_the_lowest_kcal_per_mol": 4.42}
{"conformer": "4", "shape": "N4-C5-C6-C7 -119°; C6-C7-C8-C9 -174°; C17-C18-O19-C20 115°; C18-O19-C20-C21 -72°; C5 on C13 equatorial; C22 on C14 axial; O19 on C18 equatorial", "energy_above_the_lowest_kcal_per_mol": 4.45}
{"conformer": "5", "shape": "N4-C5-C6-C7 -121°; C6-C7-C8-C9 0°; C17-C18-O19-C20 88°; C18-O19-C20-C21 179°; C5 on C13 equatorial; C22 on C14 axial; O19 on C18 equatorial", "energy_above_the_lowest_kcal_per_mol": 4.45}